Arch cut from silicon, H22Si12, heated, 1.5 ps at each temperature, computed

{"temperature (K)": "300", "bonds left from before heating": "100%", "pieces": "1", "outcome": "holds its shape"}
{"temperature (K)": "700", "bonds left from before heating": "100%", "pieces": "1", "outcome": "holds its shape"}
{"temperature (K)": "1100", "bonds left from before heating": "100%", "pieces": "1", "outcome": "holds its shape"}
{"temperature (K)": "1600", "bonds left from before heating": "100%", "pieces": "1", "outcome": "holds its shape"}
{"temperature (K)": "2200", "bonds left from before heating": "100%", "pieces": "1", "outcome": "bends but holds"}


Pyramid cut from potassium bromide, K15Br15, heated, 1.5 ps at each temperature

| temperature (K) | bonds left from before heating | pieces | outcome |
| --- | --- | --- | --- |
| 300 | 100% | 1 | bends but holds |
| 700 | 93% | 1 | bends but holds |
| 1100 | 85% | 1 | bends but holds |
| 1600 | 74% | 1 | rearranges |
| 2200 | 48% | 1 | loses its order |


Six-legged bug cut from silver chloride, Ag16Cl16

Root-mean-square spreads of the atoms along three axes (Å): as cut 4.2 × 3.6 × 1.7, relaxed 3.6 × 1.9 × 1.9

Energy released: 21.6 eV, ±2%